## Enthalpies of isomers of C8H7F3OS, computed (gas phase, 298.15 K, from a machine-learned potential, ±0.2 kcal/mol)

| isomer | ΔH relative to the lowest isomer listed (kcal/mol) |
| --- | --- |
| FC(F)(F)CO/C=C\c1cccs1 | 0.0 |
| FC(F)(F)CO/C=C/c1cccs1 | 0.6 |